## Tautomeric equilibria, computed (gas phase, 298.15 K, ±0.018 to 0.04 eV)

tautomer A: tautomer B, ΔH (A to B) (eV), ΔG (A to B) (eV)
NC(CC=O)CC1CC1: NC(C=CO)CC1CC1, 0.188, 0.228
CC(=O)NCOC(=O)CC1CO1: CC(O)=NCOC(O)=CC1CO1, 1.543, 1.592
CC(=O)NCOC(=O)CC1CO1: C=C(O)NCOC(O)=CC1CO1, 1.932, 1.995
CC(=O)NCOC(=O)CC1CO1: CC(O)=NCOC(=O)CC1CO1, 0.613, 0.641
CC(=O)NCOC(=O)CC1CO1: CC(=O)NCOC(O)=CC1CO1, 0.974, 1.024
CC(=O)Nc1ccc2nc(S(C)(=O)=O)[nH]c2c1: CC(O)=Nc1ccc2[nH]c(S(C)(=O)=O)nc2c1, 0.478, 0.493
CC(=O)Nc1ccc2nc(S(C)(=O)=O)[nH]c2c1: C=C(O)Nc1ccc2nc(S(C)(=O)=O)[nH]c2c1, 1.074, 1.097
CC(=O)Nc1ccc2nc(S(C)(=O)=O)[nH]c2c1: CC(O)=Nc1ccc2nc(S(C)(=O)=O)[nH]c2c1, 0.458, 0.475
CC(=O)Nc1ccc2nc(S(C)(=O)=O)[nH]c2c1: C=C(O)Nc1ccc2[nH]c(S(C)(=O)=O)nc2c1, 1.097, 1.128
CC(C)(C)c1c(C(=O)Oc2nnco2)n[nH]c1C(F)(F)F: CC(C)(C)C1=C(C(F)(F)F)N=NC1=C(O)Oc1nnco1, 1.399, 1.402
CC(C)(C)c1c(C(=O)Oc2nnco2)n[nH]c1C(F)(F)F: CC(C)(C)c1c(C(F)(F)F)n[nH]c1C(=O)Oc1nnco1, -0.034, -0.036
CC(C)(C)c1c(C(=O)Oc2nnco2)n[nH]c1C(F)(F)F: CC(C)(C)C1=C(C(F)(F)F)N=NC1C(=O)Oc1nnco1, 1.183, 1.167